Effects of one substituent, calculated (gas phase, 298.15 K, ±0.6 kcal/mol)

Bond dissociation enthalpy:

{"substituent": "phenyl", "molecule": "C#Cc1cccc(C(=O)OCc2ccccc2)c1", "product": "C#Cc1c[c]cc(C(=O)OCc2ccccc2)c1 + [H]", "bond_dissociation_enthalpy_kcal_per_mol": 113.1}
{"substituent": "dimethylamino", "molecule": "C#Cc1cccc(C(=O)OCN(C)C)c1", "product": "C#Cc1c[c]cc(C(=O)OCN(C)C)c1 + [H]", "bond_dissociation_enthalpy_kcal_per_mol": 113.1}
{"substituent": "acetoxy", "molecule": "C#Cc1cccc(C(=O)OCOC(C)=O)c1", "product": "C#Cc1c[c]cc(C(=O)OCOC(C)=O)c1 + [H]", "bond_dissociation_enthalpy_kcal_per_mol": 113.3}
{"substituent": "methylthio", "molecule": "C#Cc1cccc(C(=O)OCSC)c1", "product": "C#Cc1c[c]cc(C(=O)OCSC)c1 + [H]", "bond_dissociation_enthalpy_kcal_per_mol": 113.3}
{"substituent": "methoxycarbonyl", "molecule": "C#Cc1cccc(C(=O)OCC(=O)OC)c1", "product": "C#Cc1c[c]cc(C(=O)OCC(=O)OC)c1 + [H]", "bond_dissociation_enthalpy_kcal_per_mol": 113.3}
{"substituent": "formyl", "molecule": "C#Cc1cccc(C(=O)OCC=O)c1", "product": "C#Cc1c[c]cc(C(=O)OCC=O)c1 + [H]", "bond_dissociation_enthalpy_kcal_per_mol": 113.3}
{"substituent": "carbamoyl", "molecule": "C#Cc1cccc(C(=O)OCC(N)=O)c1", "product": "C#Cc1c[c]cc(C(=O)OCC(N)=O)c1 + [H]", "bond_dissociation_enthalpy_kcal_per_mol": 113.4}
{"substituent": "bromo", "molecule": "C#Cc1cccc(C(=O)OCBr)c1", "product": "C#Cc1c[c]cc(C(=O)OCBr)c1 + [H]", "bond_dissociation_enthalpy_kcal_per_mol": 113.4}

{"substituent": "methylthio", "molecule": "CSc1cccc(NC(=O)CC(N)=O)c1", "product": "CSc1cccc([N]C(=O)CC(N)=O)c1 + [H]", "bond_dissociation_enthalpy_kcal_per_mol": 96.8}
{"substituent": "carbamoyl", "molecule": "NC(=O)CC(=O)Nc1cccc(C(N)=O)c1", "product": "NC(=O)CC(=O)[N]c1cccc(C(N)=O)c1 + [H]", "bond_dissociation_enthalpy_kcal_per_mol": 97.0}
{"substituent": "methyl", "molecule": "Cc1cccc(NC(=O)CC(N)=O)c1", "product": "Cc1cccc([N]C(=O)CC(N)=O)c1 + [H]", "bond_dissociation_enthalpy_kcal_per_mol": 97.4}
{"substituent": "ethyl", "molecule": "CCc1cccc(NC(=O)CC(N)=O)c1", "product": "CCc1cccc([N]C(=O)CC(N)=O)c1 + [H]", "bond_dissociation_enthalpy_kcal_per_mol": 97.5}
{"substituent": "aminomethyl", "molecule": "NCc1cccc(NC(=O)CC(N)=O)c1", "product": "NCc1cccc([N]C(=O)CC(N)=O)c1 + [H]", "bond_dissociation_enthalpy_kcal_per_mol": 97.7}
{"substituent": "H", "molecule": "NC(=O)CC(=O)Nc1ccccc1", "product": "NC(=O)CC(=O)[N]c1ccccc1 + [H]", "bond_dissociation_enthalpy_kcal_per_mol": 98.0}
{"substituent": "fluoro", "molecule": "NC(=O)CC(=O)Nc1cccc(F)c1", "product": "NC(=O)CC(=O)[N]c1cccc(F)c1 + [H]", "bond_dissociation_enthalpy_kcal_per_mol": 99.3}
{"substituent": "nitro", "molecule": "NC(=O)CC(=O)Nc1cccc([N+](=O)[O-])c1", "product": "NC(=O)CC(=O)[N]c1cccc([N+](=O)[O-])c1 + [H]", "bond_dissociation_enthalpy_kcal_per_mol": 101.2}

Deprotonation enthalpy:

{"substituent": "carbamoyl", "molecule": "N#CCC#CCC(N)=O", "product": "N#C[CH-]C#CCC(N)=O", "deprotonation_enthalpy_kcal_per_mol": 342.5}
{"substituent": "acetamido", "molecule": "CC(=O)NCC#CCC#N", "product": "CC(=O)NCC#C[CH-]C#N", "deprotonation_enthalpy_kcal_per_mol": 342.5}
{"substituent": "acetoxy", "molecule": "CC(=O)OCC#CCC#N", "product": "CC(=O)OCC#C[CH-]C#N", "deprotonation_enthalpy_kcal_per_mol": 343.6}
{"substituent": "formyl", "molecule": "N#CCC#CCC=O", "product": "N#C[CH-]C#CCC=O", "deprotonation_enthalpy_kcal_per_mol": 344.6}
{"substituent": "acetyl", "molecule": "CC(=O)CC#CCC#N", "product": "CC(=O)CC#C[CH-]C#N", "deprotonation_enthalpy_kcal_per_mol": 346.6}
{"substituent": "amino", "molecule": "N#CCC#CCN", "product": "N#C[CH-]C#CCN", "deprotonation_enthalpy_kcal_per_mol": 349.8}
{"substituent": "ethyl", "molecule": "CCCC#CCC#N", "product": "CCCC#C[CH-]C#N", "deprotonation_enthalpy_kcal_per_mol": 353.7}
{"substituent": "H", "molecule": "CC#CCC#N", "product": "CC#C[CH-]C#N", "deprotonation_enthalpy_kcal_per_mol": 355.3}